**Geometry and vibrations, computed (gas phase, Å, at the energy minimum)**

CN(C)CNC(=O)NCO, C5H13N3O2

23
CN(C)CNC(=O)NCO C5H13N3O2
H 0.83 -0.63 -2.31
C 1.01 -1.84 0.90
H 2.38 -0.26 -0.71
H 2.03 -2.23 0.75
H -2.76 2.06 -1.33
H 1.47 1.22 -0.32
C 1.39 0.13 -0.41
H 2.88 -0.12 1.79
O -1.43 0.20 -2.62
H 1.49 -0.20 2.89
C -0.79 0.31 -1.59
H 0.36 -2.23 0.13
O -3.54 0.29 -0.64
N 0.98 -0.38 0.88
N -1.26 0.95 -0.47
H -3.38 -0.08 -1.52
H 1.77 1.25 1.92
C -2.64 1.36 -0.51
H -0.87 0.61 0.40
N 0.47 -0.23 -1.46
C 1.83 0.16 1.92
H -2.87 1.85 0.43
H 0.65 -2.19 1.87

Harmonic vibrations (cm^-1): 53, 73, 84, 130, 139, 218, 248, 269, 279, 323, 373, 397, 428, 481, 500, 560, 647, 698, 715, 797, 865, 886, 1015, 1057, 1069, 1070, 1087, 1122, 1134, 1172, 1203, 1251, 1281, 1309, 1323, 1358, 1411, 1433, 1442, 1448, 1461, 1482, 1494, 1500, 1509, 1510, 1512, 1522, 1569, 1753, 2953, 2957, 2968, 3052, 3074, 3082, 3096, 3131, 3146, 3146, 3509, 3664, 3780
Zero-point energy: 126.1 kcal/mol
Entropy at 298.15 K (vibrations below 60 cm^-1 counted as 60): 436.5 J/(mol K)
Rotational constants (GHz): 2.203, 0.751, 0.667

CN(C)CNC(=O)NCS, C5H13N3OS

23
CN(C)CNC(=O)NCS C5H13N3OS
H 1.65 1.12 -0.08
H 0.95 -2.83 -2.15
N 1.03 -0.54 1.05
H -1.33 2.93 -0.48
H -1.33 0.08 1.75
H -0.11 -1.70 -3.01
H -2.32 1.37 1.06
H 1.30 1.41 1.64
C 0.97 0.87 0.74
N -0.37 1.27 0.33
C 0.96 -1.54 0.10
H 0.35 2.74 -0.97
H -0.80 -3.75 -0.58
C 0.10 -2.16 -2.05
C -1.32 1.11 1.42
H -1.08 1.76 2.27
H -0.04 3.35 0.65
O 1.32 -2.68 0.33
H 1.52 -0.82 1.88
N 0.44 -1.13 -1.10
H -0.17 -0.33 -1.04
C -0.34 2.64 -0.14
S -1.37 -3.15 -1.63

Harmonic vibrations (cm^-1): 41, 63, 84, 108, 126, 211, 247, 266, 272, 311, 342, 370, 397, 418, 440, 485, 620, 682, 701, 728, 775, 794, 865, 916, 1020, 1061, 1069, 1073, 1123, 1138, 1181, 1204, 1249, 1285, 1308, 1313, 1332, 1360, 1433, 1442, 1458, 1467, 1483, 1494, 1500, 1511, 1512, 1522, 1575, 1763, 2703, 2954, 2958, 2969, 3047, 3082, 3098, 3103, 3131, 3148, 3170, 3480, 3660
Zero-point energy: 122.4 kcal/mol
Entropy at 298.15 K (vibrations below 60 cm^-1 counted as 60): 450.6 J/(mol K)
Rotational constants (GHz): 1.728, 0.623, 0.543

CN(C)CNC(=O)NC[N+](=O)[O-], C5H12N4O3

24
CN(C)CNC(=O)NC[N+](=O)[O-] C5H12N4O3
C 2.11 -0.13 1.75
H 2.52 -0.37 -0.92
C 0.92 -1.87 0.60
H -2.49 2.10 0.64
H -2.71 1.99 -1.13
C 1.61 0.13 -0.56
H 1.84 -2.40 0.34
C -0.61 0.59 -1.61
H 1.74 -0.51 2.70
H 0.56 -2.24 1.56
N -3.24 0.29 -0.05
H 2.25 0.95 1.83
H -0.51 0.71 0.41
O -4.43 0.53 -0.02
N -0.97 1.14 -0.39
H 0.91 -0.35 -2.50
H 3.09 -0.59 1.55
N 1.15 -0.43 0.70
N 0.62 -0.01 -1.60
H 0.17 -2.07 -0.16
H 1.84 1.18 -0.38
O -2.73 -0.81 0.09
O -1.32 0.64 -2.60
C -2.32 1.50 -0.24

Harmonic vibrations (cm^-1): 33, 49, 58, 84, 90, 126, 207, 243, 262, 287, 327, 343, 372, 395, 430, 469, 498, 562, 634, 686, 721, 778, 794, 865, 892, 898, 1022, 1064, 1070, 1105, 1124, 1155, 1206, 1239, 1250, 1300, 1309, 1314, 1349, 1367, 1412, 1436, 1444, 1463, 1469, 1487, 1494, 1501, 1510, 1514, 1522, 1590, 1628, 1787, 2960, 2962, 2974, 3046, 3084, 3102, 3123, 3133, 3151, 3198, 3431, 3664
Zero-point energy: 124.5 kcal/mol
Entropy at 298.15 K (vibrations below 60 cm^-1 counted as 60): 473.9 J/(mol K)
Rotational constants (GHz): 1.489, 0.574, 0.493

CNC(=O)NCC(C)(C)C, C7H16N2O

26
CNC(=O)NCC(C)(C)C C7H16N2O
H -0.78 -0.98 -1.10
C -1.39 1.70 -1.03
H 0.31 1.96 -3.15
H -0.70 -0.33 -2.73
C 0.74 1.02 0.12
H 0.95 2.90 -1.80
H 0.97 -2.97 3.33
H 0.89 2.04 0.47
H 1.72 0.57 -0.03
C -0.19 -0.36 -1.77
C 0.81 1.89 -2.18
H -0.82 0.56 1.47
C 0.43 -1.05 1.40
N 0.10 0.26 1.18
H -0.75 -3.40 3.41
H 1.79 1.45 -2.34
C 0.04 -3.00 2.77
H -0.82 -1.10 2.99
N -0.38 -1.69 2.31
H -2.03 1.10 -0.37
H -1.29 2.70 -0.60
H 0.78 -0.85 -1.90
H 0.17 -3.65 1.92
C -0.02 1.05 -1.22
H -1.90 1.79 -1.98
O 1.36 -1.61 0.85

Harmonic vibrations (cm^-1): 50, 59, 80, 122, 154, 204, 232, 258, 270, 276, 298, 323, 355, 374, 395, 412, 476, 488, 592, 718, 758, 776, 894, 926, 952, 954, 961, 986, 1047, 1074, 1090, 1152, 1176, 1199, 1241, 1253, 1272, 1296, 1344, 1393, 1402, 1405, 1433, 1459, 1478, 1484, 1489, 1492, 1493, 1505, 1512, 1515, 1525, 1534, 1573, 1762, 3019, 3024, 3030, 3035, 3040, 3092, 3098, 3101, 3104, 3107, 3116, 3119, 3120, 3158, 3625, 3637
Zero-point energy: 146.3 kcal/mol
Entropy at 298.15 K (vibrations below 60 cm^-1 counted as 60): 455.9 J/(mol K)
Rotational constants (GHz): 2.906, 0.656, 0.631

CNC(=O)NCC(C)=O, C5H10N2O2

19
CNC(=O)NCC(C)=O C5H10N2O2
H -0.41 -1.15 2.45
H -0.95 -3.60 1.77
H -0.04 0.70 1.11
C -0.09 -1.25 0.45
H 0.32 -3.34 2.98
N -0.33 0.10 0.35
N 0.02 -1.71 1.74
H -1.12 0.65 -1.52
H 0.74 -3.60 1.28
H 0.85 2.51 -2.78
C 0.16 2.18 -0.78
C -0.19 0.72 -0.94
H 0.59 3.99 -1.82
O 0.39 2.65 0.32
C 0.21 2.99 -2.04
H 0.58 0.23 -1.54
H -0.79 3.07 -2.46
O 0.03 -1.97 -0.53
C 0.02 -3.15 1.96

Harmonic vibrations (cm^-1): 28, 43, 81, 96, 112, 137, 199, 261, 298, 341, 436, 466, 519, 562, 622, 744, 778, 853, 867, 962, 1007, 1093, 1113, 1155, 1179, 1203, 1231, 1254, 1275, 1376, 1406, 1457, 1474, 1484, 1487, 1498, 1509, 1528, 1573, 1757, 1778, 3029, 3038, 3050, 3058, 3119, 3120, 3163, 3169, 3576, 3638
Zero-point energy: 98.9 kcal/mol
Entropy at 298.15 K (vibrations below 60 cm^-1 counted as 60): 432.6 J/(mol K)
Rotational constants (GHz): 4.923, 0.702, 0.628

CNC(=O)NCCN, C4H11N3O

19
CNC(=O)NCCN C4H11N3O
H 0.97 1.43 -0.13
H -1.82 -0.08 -0.76
N -0.20 0.48 1.31
H 0.62 -3.16 -0.16
H -0.80 2.60 -1.28
H -0.37 0.71 2.28
C -1.09 1.81 -0.58
H -1.98 2.14 -0.05
C 0.43 -0.75 1.20
H 0.41 -0.61 -0.82
C 1.39 -2.40 -0.26
N -1.31 0.58 -1.34
O 0.56 -1.48 2.17
H 2.17 -2.61 0.47
H 1.82 -2.45 -1.26
N 0.88 -1.06 -0.05
H -1.90 0.76 -2.15
H 0.17 2.50 1.01
C 0.04 1.60 0.41

Harmonic vibrations (cm^-1): 92, 102, 110, 137, 186, 230, 281, 324, 345, 472, 516, 589, 644, 695, 784, 870, 894, 910, 934, 1060, 1110, 1145, 1158, 1186, 1195, 1198, 1288, 1347, 1363, 1412, 1430, 1451, 1464, 1495, 1496, 1510, 1521, 1598, 1652, 1760, 3008, 3038, 3050, 3085, 3105, 3116, 3155, 3501, 3530, 3589, 3634
Zero-point energy: 105.5 kcal/mol
Entropy at 298.15 K (vibrations below 60 cm^-1 counted as 60): 393.2 J/(mol K)
Rotational constants (GHz): 3.241, 1.367, 1.076